Enthalpies of isomers (computed, gas phase, 298.15 K)

**C17H22N2O3S (±1 kcal/mol)**

| isomer | ΔH relative to the lowest isomer listed (kcal/mol) |
| --- | --- |
| COc1ccccc1COc1cnoc1S[C@@H]1CCCCNC1 | 82.9 |
| CO[C@@]1(Cc2ccccn2)C[C@@]23CC[C@@H]2[C@H](C(N)=O)CS[C@H]3O1 | 23.2 |
| O[C@@H](c1ccc2cn[nH]c2c1)[C@@]1(OC2CCCCC2)COSC1 | 46.2 |
| CC(C)[C@@H]1Cc2cc(C(=O)CN3CCN(C(=O)O)C3)ccc2S1 | 0.0 |
| C=C[C@@H]1O[C@@H]2OCCC[C@H]2C[C@H]1[C@@](C)(NOC#N)c1ccsc1 | 100.2 |

**C13H8ClF3N2O3 (±0.3 kcal/mol)**

| isomer | ΔH relative to the lowest isomer listed (kcal/mol) |
| --- | --- |
| NC(=O)c1ccc2c(Cl)ccc(/C=N\O)c2c1OC(F)(F)F | 1.4 |
| NC(=O)c1ccc2c(Cl)ccc(/C=N/O)c2c1OC(F)(F)F | 0.0 |

**C9H20N2O2 (±0.2 kcal/mol)**

| isomer | ΔH relative to the lowest isomer listed (kcal/mol) |
| --- | --- |
| CN(CO)[C@@H]1CN[C@]1(O)C(C)(C)C | 3.4 |
| CN(CO)[C@@H]1CN[C@@]1(O)C(C)(C)C | 0.0 |

**C3H8FNO3S (±0.4 kcal/mol)**

| isomer | ΔH relative to the lowest isomer listed (kcal/mol) |
| --- | --- |
| CS(=O)(=O)C[C@@](N)(O)F | 0.0 |
| COCS(=O)(=O)NCF | 28.2 |
| CS(=O)(=O)[C@@](N)(O)CF | 15.1 |
| O=S(=O)(CCO)NCF | 14.7 |

**C7H15NO3 (±0.2 kcal/mol)**

| isomer | ΔH relative to the lowest isomer listed (kcal/mol) |
| --- | --- |
| CO[C@@]1(NO)CCC[C@@H](O)C1 | 0.1 |
| CO[C@@]1(NO)CCC[C@H](O)C1 | 0.0 |

**C9H16FN3O4S (±0.8 kcal/mol)**

| isomer | ΔH relative to the lowest isomer listed (kcal/mol) |
| --- | --- |
| NS(=O)(=O)[C@@H](O)[C@@H]1CCN[C@H]1C(=O)N[C@H]1C[C@@H]1F | 0.0 |
| CC(=O)S[C@@H]1CN[C@H](NO)[C@@]1([C@H](C)CF)[N+](=O)[O-] | 82.4 |